Electron affinities of radicals, calculated (isolated molecules, 298.15 K, machine-learned potential, ±0.02 eV):

radical             anion                electron affinity (eV)
C#CCO[CH]C(N)=O     C#CCO[CH-]C(N)=O     1.357
C#CCO[CH]C#N        C#CCO[CH-]C#N        1.388
C#CCO[CH]C(=O)OC    C#CCO[CH-]C(=O)OC    1.531
C#CCCO[CH]C(=O)O    C#CCCO[CH-]C(=O)O    1.664
C#CCCO[CH]C=O       C#CCCO[CH-]C=O       1.753
C#CCCOCNC([CH2])=O  C#CCCOCNC([CH2-])=O  1.803
[C]#CCCOCC          [C-]#CCCOCC          2.942
C#CCCOC[N]C(C)=O    C#CCCOC[N-]C(C)=O    2.958
[C]#CCCOCOC         [C-]#CCCOCOC         3.007
C#CCOCC([NH])=O     C#CCOCC([NH-])=O     3.126
[C]#CCOCC(C)C       [C-]#CCOCC(C)C       3.149
[C]#CCOCC=C         [C-]#CCOCC=C         3.177
[C]#CCCOCC=O        [C-]#CCCOCC=O        3.251
[C]#CCOCC(=O)OC     [C-]#CCOCC(=O)OC     3.279
[C]#CCOCC(F)(F)F    [C-]#CCOCC(F)(F)F    3.496
[C]#CCOCBr          [C-]#CCOCBr          3.528
[C]#CCOCC#N         [C-]#CCOCC#N         3.571
[C]#CCCOCNC(C)=O    [C-]#CCCOCNC(C)=O    3.577
[C]#CCCOCC(=O)O     [C-]#CCCOCC(=O)O     3.580
[C]#CCOCC(N)=O      [C-]#CCOCC(N)=O      3.657
C#CCCOCC([O])=O     C#CCCOCC(=O)[O-]     3.748